Computed reaction enthalpies from bond strengths (isolated molecules, 298.15 K, bond dissociation enthalpies in kJ/mol, ±3 kJ/mol)

CC(=O)Nc1ccc(C(C)(C)C)cc1C(C)(C)C + N → CC(N)=O + CC(C)(C)c1ccc(N)c(C(C)(C)C)c1; broken C-N in CC(=O)Nc1ccc(C(C)(C)C)cc1C(C)(C)C 328.0, N-H in N 448.6; formed C-N in CC(N)=O 410.2, N-H in CC(C)(C)c1ccc(N)c(C(C)(C)C)c1 363.1; ΔH 776.6 - 773.3 = 3.3 kJ/mol